## Bonds broken and formed (calculated, gas phase, 298.15 K, bond dissociation enthalpies in kJ/mol, machine-learned potential, ±2 kJ/mol)

CP(C)c1ccc(CC(=O)O)[nH]1 + chloromethane (CCl) → CP(C)C + O=C(O)Cc1ccc(Cl)[nH]1; broken P-C in CP(C)c1ccc(CC(=O)O)[nH]1 394.8, C-Cl in chloromethane (CCl) 349.7; formed P-C in CP(C)C 310.6, C-Cl in O=C(O)Cc1ccc(Cl)[nH]1 425.4; ΔH 744.5 - 736.0 = 8.5 kJ/mol